A molecule relaxed and distorted: computed positions (Å); atoms in the order of the SMILES, hydrogens last

# C=C[C@@H]1CC[C@H](CN)C1

Relaxed:
{"atoms": ["C", "C", "C", "C", "C", "C", "C", "N", "C", "H", "H", "H", "H", "H", "H", "H", "H", "H", "H", "H", "H", "H", "H", "H"],
 "positions": [[1.488, -2.744, 1.913], [1.501, -1.663, 1.136], [0.337, -1.153, 0.355], [0.59, -1.059, -1.154], [-0.539, -0.159, -1.671], [-0.955, 0.733, -0.473], [-0.846, 2.221, -0.784], [-1.213, 3.13, 0.296], [-0.05, 0.291, 0.686], [0.592, -3.34, 2.028], [2.369, -3.061, 2.453], [2.419, -1.087, 1.043], [-0.527, -1.801, 0.533], [1.561, -0.581, -1.312], [0.623, -2.035, -1.637], [-1.383, -0.762, -2.006], [-0.219, 0.442, -2.523], [-1.995, 0.52, -0.208], [0.186, 2.442, -1.073], [-1.467, 2.461, -1.649], [-0.647, 2.946, 1.116], [-2.174, 2.971, 0.572], [0.863, 0.9, 0.694], [-0.517, 0.387, 1.665]]}

1.452 eV higher:
{"atoms": ["C", "C", "C", "C", "C", "C", "C", "N", "C", "H", "H", "H", "H", "H", "H", "H", "H", "H", "H", "H", "H", "H", "H", "H"],
 "positions": [[1.54, -2.74, 1.919], [1.534, -1.644, 1.137], [0.398, -1.147, 0.413], [0.641, -0.97, -1.145], [-0.558, -0.173, -1.64], [-0.985, 0.718, -0.437], [-0.869, 2.23, -0.768], [-1.211, 3.109, 0.279], [-0.095, 0.302, 0.713], [0.569, -3.361, 2.016], [2.362, -3.07, 2.467], [2.364, -1.096, 1.052], [-0.533, -1.784, 0.597], [1.613, -0.546, -1.25], [0.602, -2.058, -1.615], [-1.322, -0.684, -1.986], [-0.257, 0.389, -2.579], [-1.955, 0.55, -0.176], [0.194, 2.446, -1.062], [-1.495, 2.427, -1.697], [-0.721, 2.991, 1.069], [-2.175, 2.957, 0.592], [0.882, 0.869, 0.646], [-0.549, 0.399, 1.678]]}